Bond lengths and angles (computed, isolated molecules, atoms numbered as in the SMILES, hydrogens last):

CS[C@H](O)OCC[C@@H]1CC[C@H](C(F)F)[C@H](C(C)C)[C@H](Cl)C1:

bond: length (Å)
C1-S2: 1.802
S2-C3: 1.809
C3-O4: 1.395
C3-O5: 1.390
O5-C6: 1.426
C6-C7: 1.513
C7-C8: 1.533
C8-C9: 1.552
C9-C10: 1.524
C10-C11: 1.549
C11-C12: 1.513
C12-F13: 1.367
C12-F14: 1.360
C11-C15: 1.544
C15-C16: 1.545
C16-C17: 1.528
C16-C18: 1.527
C15-C19: 1.529
C19-Cl20: 1.809
C19-C21: 1.521
C21-C8: 1.529

angle: value (degrees)
C1-S2-C3: 98.2
S2-C3-O4: 113.3
S2-C3-O5: 103.9
O4-C3-O5: 112.8
C3-O5-C6: 113.2
O5-C6-C7: 107.6
C6-C7-C8: 115.1
C7-C8-C9: 109.2
C7-C8-C21: 110.3
C9-C8-C21: 113.5
C8-C9-C10: 115.3
C9-C10-C11: 115.2
C10-C11-C12: 108.0
C10-C11-C15: 114.7

CC#C[C@H]1CC[C@H]1[C@H]1CO1:

bond: length (Å)
C1-C2: 1.460
C2#C3: 1.208
C3-C4: 1.453
C4-C5: 1.550
C5-C6: 1.542
C6-C7: 1.546
C7-C8: 1.500
C8-C9: 1.460
C9-O10: 1.431
C7-C4: 1.563
O10-C8: 1.432

angle: value (degrees)
C1-C2-C3: 179.6
C2-C3-C4: 178.3
C3-C4-C5: 119.4
C3-C4-C7: 118.9
C5-C4-C7: 88.1
C4-C5-C6: 88.6
C5-C6-C7: 89.0
C6-C7-C8: 114.7
C6-C7-C4: 88.0
C8-C7-C4: 113.6
C7-C8-C9: 122.1
C7-C8-O10: 117.5
C9-C8-O10: 59.3
C8-C9-O10: 59.4